**Bonds broken and formed (computed, isolated molecules, 298.15 K, bond dissociation enthalpies in kJ/mol, machine-learned potential, ±2 kJ/mol)**

C#CCC1CCC1=O + hydrogen chloride, Cl → C#CC(Cl)C1CCC1=O + hydrogen, [H][H]
Broken: C-H in C#CCC1CCC1=O 370, Cl-H in hydrogen chloride, Cl 431
Formed: C-Cl in C#CC(Cl)C1CCC1=O 292, H-H in hydrogen, [H][H] 435
ΔH = 801 - 727 = 74 kJ/mol